# Bond strengths, computed (isolated molecules, 298.15 K, machine-learned potential, ±0.6 kcal/mol)

## C=CC(SC=COC)c1ccc(N)cc1

bond: radicals formed, bond dissociation enthalpy (kcal/mol)
- C-H: C=CC(SC=COC)c1c[c]c(N)cc1 + [H], 113.0
- C-H: C=CC(SC=COC)c1[c]cc(N)cc1 + [H], 112.7
- C-H: [CH]=CC(SC=COC)c1ccc(N)cc1 + [H], 111.4
- C-H: C=CC(SC=[C]OC)c1ccc(N)cc1 + [H], 109.1
- C-H: C=[C]C(SC=COC)c1ccc(N)cc1 + [H], 107.3
- C-N: C=CC(SC=COC)c1cc[c]cc1 + [NH2], 104.3
- C-H: C=CC(S[C]=COC)c1ccc(N)cc1 + [H], 102.7
- C-O: [CH]=CSC(C=C)c1ccc(N)cc1 + C[O], 100.5
- C-H: [CH2]OC=CSC(C=C)c1ccc(N)cc1 + [H], 98.7
- N-H: C=CC(SC=COC)c1ccc([NH])cc1 + [H], 90.2
- C-S: C=CC([S])c1ccc(N)cc1 + [CH]=COC, 87.0
- C-C: [CH]=C + COC=CS[CH]c1ccc(N)cc1, 85.9
- C-C: C=C[CH]SC=COC + Nc1cc[c]cc1, 85.5
- C-H: C=C[C](SC=COC)c1ccc(N)cc1 + [H], 77.5
- C-O: C=CC(SC=C[O])c1ccc(N)cc1 + [CH3], 54.2
- C-S: C=C[CH]c1ccc(N)cc1 + COC=C[S], 40.9

## C=CC(SC=COc1ccccc1)S(C)=O

- C-H: C=CC(SC=COc1[c]cccc1)S(C)=O + [H], 114.7
- C-H: C=CC(SC=COc1cc[c]cc1)S(C)=O + [H], 113.4
- C-H: C=CC(SC=COc1c[c]ccc1)S(C)=O + [H], 112.7
- C-H: [CH]=CC(SC=COc1ccccc1)S(C)=O + [H], 111.8
- C-H: C=CC(SC=[C]Oc1ccccc1)S(C)=O + [H], 110.5
- C-H: C=[C]C(SC=COc1ccccc1)S(C)=O + [H], 107.0
- C-H: C=CC(S[C]=COc1ccccc1)S(C)=O + [H], 105.9
- C-H: [CH2]S(=O)C(C=C)SC=COc1ccccc1 + [H], 101.5
- C-C: [CH]=C + CS(=O)[CH]SC=COc1ccccc1, 92.8
- C-S: C=CC([S])S(C)=O + [CH]=COc1ccccc1, 89.9
- C-H: C=C[C](SC=COc1ccccc1)S(C)=O + [H], 83.2
- C-O: [CH]=CSC(C=C)S(C)=O + [O]c1ccccc1, 81.1
- C-O: C=CC(SC=C[O])S(C)=O + [c]1ccccc1, 72.5
- C-S: C=CC(SC=COc1ccccc1)[S]=O + [CH3], 55.9
- C-S: C=C[CH]S(C)=O + [S]C=COc1ccccc1, 49.7
- C-S: C=C[CH]SC=COc1ccccc1 + C[S]=O, 37.4

## C=CC(SC=CP(C)C)S(C)(=O)=O

- C-H: [CH]=CC(SC=CP(C)C)S(C)(=O)=O + [H], 111.9
- C-H: C=[C]C(SC=CP(C)C)S(C)(=O)=O + [H], 109.5
- C-H: [CH2]S(=O)(=O)C(C=C)SC=CP(C)C + [H], 104.7
- C-H: C=CC(S[C]=CP(C)C)S(C)(=O)=O + [H], 102.4
- C-H: C=CC(SC=[C]P(C)C)S(C)(=O)=O + [H], 101.7
- C-H: [CH2]P(C)C=CSC(C=C)S(C)(=O)=O + [H], 97.7
- C-C: [CH]=C + CP(C)C=CS[CH]S(C)(=O)=O, 93.1
- C-S: C=CC([S])S(C)(=O)=O + [CH]=CP(C)C, 87.0
- C-P: [CH]=CSC(C=C)S(C)(=O)=O + C[P]C, 84.9
- C-H: C=C[C](SC=CP(C)C)S(C)(=O)=O + [H], 81.7
- C-S: C=CC(SC=CP(C)C)[S](=O)=O + [CH3], 71.9
- C-P: C=CC(SC=C[P]C)S(C)(=O)=O + [CH3], 69.4
- C-S: C=C[CH]S(C)(=O)=O + CP(C)C=C[S], 52.0
- C-S: C=C[CH]SC=CP(C)C + C[S](=O)=O, 51.6

## C=CC(SC=CS(C)(=O)=O)C(=O)OC

- C-H: [CH]=CC(SC=CS(C)(=O)=O)C(=O)OC + [H], 112.1
- C-H: C=CC(SC=[C]S(C)(=O)=O)C(=O)OC + [H], 111.7
- C-H: C=[C]C(SC=CS(C)(=O)=O)C(=O)OC + [H], 109.1
- C-H: C=CC(S[C]=CS(C)(=O)=O)C(=O)OC + [H], 104.5
- C-H: [CH2]S(=O)(=O)C=CSC(C=C)C(=O)OC + [H], 103.7
- C-O: C=CC([C]=O)SC=CS(C)(=O)=O + C[O], 100.7
- C-H: [CH2]OC(=O)C(C=C)SC=CS(C)(=O)=O + [H], 100.2
- C-O: C=CC(SC=CS(C)(=O)=O)C([O])=O + [CH3], 89.9
- C-S: C=CC([S])C(=O)OC + [CH]=CS(C)(=O)=O, 88.1
- C-C: [CH]=C + COC(=O)[CH]SC=CS(C)(=O)=O, 87.1
- C-S: [CH]=CSC(C=C)C(=O)OC + C[S](=O)=O, 81.7
- C-H: C=C[C](SC=CS(C)(=O)=O)C(=O)OC + [H], 78.3
- C-C: C=C[CH]SC=CS(C)(=O)=O + CO[C]=O, 73.3
- C-S: C=CC(SC=C[S](=O)=O)C(=O)OC + [CH3], 71.9
- C-S: C=C[CH]C(=O)OC + CS(=O)(=O)C=C[S], 51.7

## C=CC(SC=CS(C)(=O)=O)S(C)=O

- C-H: C=CC(SC=[C]S(C)(=O)=O)S(C)=O + [H], 113.0
- C-H: [CH]=CC(SC=CS(C)(=O)=O)S(C)=O + [H], 111.8
- C-H: C=[C]C(SC=CS(C)(=O)=O)S(C)=O + [H], 108.4
- C-H: C=CC(S[C]=CS(C)(=O)=O)S(C)=O + [H], 104.8
- C-H: [CH2]S(=O)(=O)C=CSC(C=C)S(C)=O + [H], 103.8
- C-H: [CH2]S(=O)C(C=C)SC=CS(C)(=O)=O + [H], 101.2
- C-C: [CH]=C + CS(=O)[CH]SC=CS(C)(=O)=O, 93.6
- C-S: C=CC([S])S(C)=O + [CH]=CS(C)(=O)=O, 87.1
- C-H: C=C[C](SC=CS(C)(=O)=O)S(C)=O + [H], 82.4
- C-S: [CH]=CSC(C=C)S(C)=O + C[S](=O)=O, 82.1
- C-S: C=CC(SC=C[S](=O)=O)S(C)=O + [CH3], 72.6
- C-S: C=C[CH]S(C)=O + CS(=O)(=O)C=C[S], 57.2
- C-S: C=CC(SC=CS(C)(=O)=O)[S]=O + [CH3], 55.6
- C-S: C=C[CH]SC=CS(C)(=O)=O + C[S]=O, 35.8

## C=CC(SC=CSC)c1ccc(C)cc1

- C-H: C=CC(SC=CSC)c1[c]cc(C)cc1 + [H], 112.5
- C-H: C=CC(SC=CSC)c1c[c]c(C)cc1 + [H], 112.4
- C-H: [CH]=CC(SC=CSC)c1ccc(C)cc1 + [H], 111.5
- C-H: C=[C]C(SC=CSC)c1ccc(C)cc1 + [H], 107.0
- C-C: C=CC(SC=CSC)c1cc[c]cc1 + [CH3], 103.4
- C-H: C=CC(S[C]=CSC)c1ccc(C)cc1 + [H], 103.3
- C-H: C=CC(SC=[C]SC)c1ccc(C)cc1 + [H], 102.5
- C-H: [CH2]SC=CSC(C=C)c1ccc(C)cc1 + [H], 94.1
- C-H: [CH2]c1ccc(C(C=C)SC=CSC)cc1 + [H], 89.6
- C-S: C=CC([S])c1ccc(C)cc1 + [CH]=CSC, 87.6
- C-S: [CH]=CSC(C=C)c1ccc(C)cc1 + C[S], 86.0
- C-C: C=C[CH]SC=CSC + Cc1cc[c]cc1, 85.4
- C-C: [CH]=C + CSC=CS[CH]c1ccc(C)cc1, 84.1
- C-H: C=C[C](SC=CSC)c1ccc(C)cc1 + [H], 77.2
- C-S: C=CC(SC=C[S])c1ccc(C)cc1 + [CH3], 62.3
- C-S: C=C[CH]c1ccc(C)cc1 + CSC=C[S], 40.8

## C=CC(SC=CSC)c1ccncc1

- C-H: C=CC(SC=CSC)c1[c]cncc1 + [H], 113.5
- C-H: [CH]=CC(SC=CSC)c1ccncc1 + [H], 111.6
- C-H: C=CC(SC=CSC)c1c[c]ncc1 + [H], 107.4
- C-H: C=[C]C(SC=CSC)c1ccncc1 + [H], 106.8
- C-H: C=CC(SC=[C]SC)c1ccncc1 + [H], 102.7
- C-H: C=CC(S[C]=CSC)c1ccncc1 + [H], 102.2
- C-H: [CH2]SC=CSC(C=C)c1ccncc1 + [H], 94.3
- C-S: C=CC([S])c1ccncc1 + [CH]=CSC, 88.2
- C-S: [CH]=CSC(C=C)c1ccncc1 + C[S], 85.8
- C-C: C=C[CH]SC=CSC + [c]1ccncc1, 84.5
- C-C: [CH]=C + CSC=CS[CH]c1ccncc1, 83.6
- C-H: C=C[C](SC=CSC)c1ccncc1 + [H], 78.1
- C-S: C=CC(SC=C[S])c1ccncc1 + [CH3], 63.1
- C-S: C=C[CH]c1ccncc1 + CSC=C[S], 40.9

## C=CC(SC=C[N+](=O)[O-])[N+](=O)[O-]

- C-H: C=CC(SC=[C][N+](=O)[O-])[N+](=O)[O-] + [H], 117.3
- C-H: [CH]=CC(SC=C[N+](=O)[O-])[N+](=O)[O-] + [H], 112.7
- C-H: C=[C]C(SC=C[N+](=O)[O-])[N+](=O)[O-] + [H], 109.5
- C-H: C=CC(S[C]=C[N+](=O)[O-])[N+](=O)[O-] + [H], 107.2
- C-C: [CH]=C + O=[N+]([O-])[CH]SC=C[N+](=O)[O-], 94.0
- C-S: C=CC([S])[N+](=O)[O-] + [CH]=C[N+](=O)[O-], 90.7
- C-H: C=C[C](SC=C[N+](=O)[O-])[N+](=O)[O-] + [H], 83.5
- C-N: [CH]=CSC(C=C)[N+](=O)[O-] + O=[N+][O-], 72.9
- C-S: C=C[CH][N+](=O)[O-] + O=[N+]([O-])C=C[S], 51.2
- C-N: C=C[CH]SC=C[N+](=O)[O-] + O=[N+][O-], 40.6